Calculated electron affinities of radicals (isolated molecules, 298.15 K, ±0.5 kcal/mol)

radical: anion, electron affinity (kcal/mol)
NCSSCB([O])O: NCSSCB([O-])O, 71.3
O=C[CH]CC(=O)CCl: O=C[CH-]CC(=O)CCl, 56.9
O=CC[CH]C(=O)CCl: O=CC[CH-]C(=O)CCl, 58.6
O=CCCC(=O)[CH]Cl: O=CCCC(=O)[CH-]Cl, 52.0